## Computed conformers of C=C(/C=C\CCl)B(O)O (isolated molecules, atoms numbered as in the SMILES, hydrogens last, ±0.1 kcal/mol)

| conformer | shape | relative energy (kcal/mol) |
| --- | --- | --- |
| 1 | C1-C2-C3-C4 -146°; C3-C4-C5-Cl6 -115°; C1-C2-B7-O8 20°; C2-B7-O8-H16 -176°; C2-B7-O9-H17 -5° | 0.00 |
| 2 | C1-C2-C3-C4 -52°; C3-C4-C5-Cl6 105°; C1-C2-B7-O8 174°; C2-B7-O8-H16 -2°; C2-B7-O9-H17 178° | 0.84 |
| 3 | C1-C2-C3-C4 -45°; C3-C4-C5-Cl6 104°; C1-C2-B7-O8 -172°; C2-B7-O8-H16 179°; C2-B7-O9-H17 -179° | 3.26 |
| 4 | C1-C2-C3-C4 -56°; C3-C4-C5-Cl6 -123°; C1-C2-B7-O8 -24°; C2-B7-O8-H16 -5°; C2-B7-O9-H17 -3° | 3.53 |

17
C=C(/C=C\CCl)B(O)O conformer 1, 0.00 kcal/mol
C -0.0171 -1.3973 -1.9533
C -0.0244 -0.7564 -0.7704
C -1.3109 -0.2395 -0.2689
C -1.5402 0.8728 0.4445
C -0.5274 1.8802 0.8538
Cl -0.3697 1.9075 2.6499
B 1.3095 -0.7600 0.0621
O 2.4718 -1.0140 -0.6023
O 1.3796 -0.5821 1.4096
H 0.8989 -1.8040 -2.3565
H -0.9206 -1.5197 -2.5397
H -2.1839 -0.8220 -0.5445
H -2.5587 1.0976 0.7346
H 0.4624 1.6843 0.4571
H -0.8338 2.8843 0.5764
H 3.2149 -1.0576 0.0031
H 0.5496 -0.3741 1.8444

17
C=C(/C=C\CCl)B(O)O conformer 2, 0.84 kcal/mol
C -0.8660 0.5707 1.3119
C -0.6897 0.3387 0.0005
C -0.2313 -0.9761 -0.4901
C 0.8436 -1.6612 -0.0751
C 1.8092 -1.1859 0.9503
Cl 1.5538 -2.0418 2.5141
B -1.0026 1.4685 -1.0412
O -0.7316 1.3370 -2.3746
O -1.5547 2.6335 -0.6102
H -1.2143 1.5365 1.6514
H -0.6865 -0.1943 2.0576
H -0.8237 -1.4253 -1.2826
H 1.0459 -2.6313 -0.5113
H 2.8336 -1.4052 0.6656
H 1.6971 -0.1276 1.1572
H -0.3057 0.5077 -2.5939
H -1.6769 3.2561 -1.3296

17
C=C(/C=C\CCl)B(O)O conformer 3, 3.26 kcal/mol
C -0.3053 -1.1629 1.0362
C -0.6045 -0.2065 0.1387
C 0.1380 -0.0634 -1.1255
C 1.4680 -0.1042 -1.2926
C 2.4674 -0.2405 -0.2018
Cl 3.1388 -1.9148 -0.1287
B -1.8300 0.7319 0.3944
O -2.1980 1.5772 -0.6149
O -2.4701 0.6533 1.5988
H -0.8762 -1.2499 1.9505
H 0.4844 -1.8839 0.8661
H -0.4652 0.1348 -2.0038
H 1.8669 0.0027 -2.2933
H 3.3269 0.4010 -0.3684
H 2.0383 -0.0421 0.7741
H -2.9591 2.1291 -0.4331
H -3.2203 1.2382 1.7035

17
C=C(/C=C\CCl)B(O)O conformer 4, 3.53 kcal/mol
C 1.5823 0.1474 0.6854
C 0.7690 -0.0069 -0.3711
C -0.3719 0.9041 -0.5961
C -1.3713 1.1613 0.2586
C -1.5259 0.5643 1.6124
Cl -3.1176 -0.2601 1.7325
B 0.9711 -1.1899 -1.3998
O 2.1663 -1.8059 -1.5981
O -0.0658 -1.6570 -2.1428
H 2.4014 -0.5357 0.8755
H 1.4574 0.9586 1.3918
H -0.4236 1.3722 -1.5740
H -2.1630 1.8328 -0.0497
H -0.7672 -0.1799 1.8262
H -1.5255 1.3212 2.3920
H 2.8812 -1.3953 -1.1132
H -0.8971 -1.2312 -1.9293